# Tautomeric equilibria, computed (gas phase, 298.15 K, from a machine-learned potential, ±0.4 kcal/mol)

tautomer A             tautomer B         ΔH (A to B) (kcal/mol)  ΔG (A to B) (kcal/mol)  B at equilibrium (%)
N=c1[nH]cc(C=NO)[nH]1  Nc1ncc(C=NO)[nH]1  -11.2                   -10.6                   >99
NC1=NC(=CNO)C=N1       Nc1ncc(C=NO)[nH]1  -11.3                   -11.5                   >99
N=c1[nH]cc(CN=O)[nH]1  Nc1ncc(C=NO)[nH]1  -32.4                   -31.1                   >99
Nc1nc(C=NO)c[nH]1      Nc1ncc(C=NO)[nH]1  -2.0                    -1.9                    96